Conformers (calculated, isolated molecules, atoms numbered as in the SMILES, hydrogens last, from a machine-learned potential, ±0.4 kJ/mol)

**N#C/C=C/C=C\C=C/c1ccco1**

| conformer | shape | ΔE (kJ/mol) |
| --- | --- | --- |
| 1 | C3-C4-C5-C6 180°; C5-C6-C7-C8 180°; C7-C8-C9-C10 180° | 0.0 |
| 2 | C3-C4-C5-C6 -178°; C5-C6-C7-C8 -171°; C7-C8-C9-C10 24° | 5.0 |
| 3 | C3-C4-C5-C6 37°; C5-C6-C7-C8 -172°; C7-C8-C9-C10 -177° | 14.0 |
| 4 | C3-C4-C5-C6 177°; C5-C6-C7-C8 -52°; C7-C8-C9-C10 172° | 16.2 |
| 5 | C3-C4-C5-C6 -175°; C5-C6-C7-C8 55°; C7-C8-C9-C10 7° | 16.8 |

**O=C(Oc1nnn(CO)n1)n1ncnn1**

| conformer | shape | ΔE (kJ/mol) |
| --- | --- | --- |
| 1 | O1-C2-O3-C4 2°; C2-O3-C4-N5 88°; N6-N7-C8-O9 104°; N7-C8-O9-H18 72°; O1-C2-N11-N12 -1° | 0.0 |
| 2 | O1-C2-O3-C4 0°; C2-O3-C4-N5 -98°; N6-N7-C8-O9 101°; N7-C8-O9-H18 70°; O1-C2-N11-N12 0° | 0.4 |
| 3 | O1-C2-O3-C4 -3°; C2-O3-C4-N5 -89°; N6-N7-C8-O9 103°; N7-C8-O9-H18 71°; O1-C2-N11-N12 1° | 0.4 |
| 4 | O1-C2-O3-C4 3°; C2-O3-C4-N5 87°; N6-N7-C8-O9 87°; N7-C8-O9-H18 -73°; O1-C2-N11-N12 1° | 1.0 |
| 5 | O1-C2-O3-C4 -1°; C2-O3-C4-N5 -94°; N6-N7-C8-O9 91°; N7-C8-O9-H18 -72°; O1-C2-N11-N12 178° | 2.2 |

**COC(=O)[C@@]1(/N=C\c2nnn[nH]2)CCCO1**

| conformer | shape | ΔE (kJ/mol) |
| --- | --- | --- |
| 1 | C1-O2-C3-O4 -2°; O2-C3-C5-N6 -81°; C3-C5-N6-C7 -86°; N6-C7-C8-N9 -163°; hydrogen bond N12-H···O4 1.96 Å | 0.0 |
| 2 | C1-O2-C3-O4 0°; O2-C3-C5-N6 64°; C3-C5-N6-C7 -92°; N6-C7-C8-N9 176°; hydrogen bond N12-H···O16 1.90 Å | 3.5 |
| 3 | C1-O2-C3-O4 1°; O2-C3-C5-N6 67°; C3-C5-N6-C7 -92°; N6-C7-C8-N9 178°; hydrogen bond N12-H···O16 1.92 Å | 3.5 |
| 4 | C1-O2-C3-O4 0°; O2-C3-C5-N6 78°; C3-C5-N6-C7 75°; N6-C7-C8-N9 158°; hydrogen bond N12-H···O4 1.79 Å | 17.5 |

**COC/C=N/C(=O)Cc1ccco1**

| conformer | shape | ΔE (kJ/mol) |
| --- | --- | --- |
| 1 | C1-O2-C3-C4 -72°; O2-C3-C4-N5 133°; C4-N5-C6-O7 -67°; N5-C6-C8-C9 -51°; C6-C8-C9-C10 121° | 0.0 |
| 2 | C1-O2-C3-C4 -178°; O2-C3-C4-N5 -142°; C4-N5-C6-O7 71°; N5-C6-C8-C9 49°; C6-C8-C9-C10 -121° | 3.6 |
| 3 | C1-O2-C3-C4 73°; O2-C3-C4-N5 -134°; C4-N5-C6-O7 75°; N5-C6-C8-C9 83°; C6-C8-C9-C10 97° | 4.8 |
| 4 | C1-O2-C3-C4 -70°; O2-C3-C4-N5 136°; C4-N5-C6-O7 75°; N5-C6-C8-C9 59°; C6-C8-C9-C10 81° | 5.3 |
| 5 | C1-O2-C3-C4 -71°; O2-C3-C4-N5 137°; C4-N5-C6-O7 -58°; N5-C6-C8-C9 -136°; C6-C8-C9-C10 -113° | 9.9 |

**CC(=O)Nc1cc(C#N)ccc1OCc1ccccc1**

| conformer | shape | ΔE (kJ/mol) |
| --- | --- | --- |
| 1 | C1-C2-N4-C5 -178°; C2-N4-C5-C6 -1°; C11-C12-O13-C14 0°; C12-O13-C14-C15 180°; O13-C14-C15-C16 -89° | 0.0 |
| 2 | C1-C2-N4-C5 177°; C2-N4-C5-C6 4°; C11-C12-O13-C14 0°; C12-O13-C14-C15 -71°; O13-C14-C15-C16 -27° | 0.2 |
| 3 | C1-C2-N4-C5 -177°; C2-N4-C5-C6 0°; C11-C12-O13-C14 -1°; C12-O13-C14-C15 -71°; O13-C14-C15-C16 149° | 0.3 |
| 4 | C1-C2-N4-C5 -180°; C2-N4-C5-C6 -1°; C11-C12-O13-C14 4°; C12-O13-C14-C15 177°; O13-C14-C15-C16 109° | 0.6 |

**CS(=O)(=O)CC(=N)C(F)F**

| conformer | shape | ΔE (kJ/mol) |
| --- | --- | --- |
| 1 | C1-S2-C5-C6 71°; S2-C5-C6-N7 -92°; C5-C6-C8-F9 60° | 0.0 |
| 2 | C1-S2-C5-C6 176°; S2-C5-C6-N7 106°; C5-C6-C8-F9 -54° | 11.3 |
| 3 | C1-S2-C5-C6 85°; S2-C5-C6-N7 104°; C5-C6-C8-F9 82° | 25.7 |